Enthalpies of isomers of C10H19FN2O2Si (computed, isolated molecules, 298.15 K, ±0.3 kcal/mol)

{"isomer": "C[Si](C)(C)[C@]1(C(N)=O)CO[C@H]2C[C@@H](F)N[C@@H]21", "enthalpy_above_the_lowest_of_these_kcal_per_mol": 18.2}
{"isomer": "C[Si](C)(C)[C@]1(C(N)=O)CO[C@@H]2C[C@H](F)N[C@H]21", "enthalpy_above_the_lowest_of_these_kcal_per_mol": 14.7}
{"isomer": "C[Si](C)(C)[C@]1(C(N)=O)CO[C@H]2C[C@H](F)N[C@H]21", "enthalpy_above_the_lowest_of_these_kcal_per_mol": 0.0}
{"isomer": "C[Si](C)(C)[C@]1(C(N)=O)CO[C@H]2C[C@@H](F)N[C@H]21", "enthalpy_above_the_lowest_of_these_kcal_per_mol": 0.0}